**Calculated electron affinities of radicals (isolated molecules, 298.15 K, machine-learned potential, ±2 kJ/mol)**

| radical | anion | electron affinity (kJ/mol) |
| --- | --- | --- |
| CC(C)CC#C[CH]C(N)=O | CC(C)CC#C[CH-]C(N)=O | 173.8 |
| CC(C)CC#CCC([NH])=O | CC(C)CC#CCC([NH-])=O | 296.0 |
| CC(C)CC#CCC[NH] | CC(C)CC#CCC[NH-] | 90.4 |